# Computed enthalpies of isomers (gas phase, 298.15 K, machine-learned potential, ±0.5 kcal/mol)

## C7H7FO

isomer                 enthalpy above the lowest of these (kcal/mol)
C#C/C=C/OCC(=C)F       17.7
CC#C/C=C/[C@@H](F)C=O  0.0

## C9H16O5S

isomer                                  enthalpy above the lowest of these (kcal/mol)
COC(=O)[C@@H]1CCC[C@@H](OS(C)(=O)=O)C1  0.0
O=C(O)CO[C@@H]1CCCO[C@H](S)[C@H]1CO     19.3
CC(=O)CCC(=O)O[C@@H](C)CS(C)(=O)=O      3.3
CCO[C@@H]1CC[C@H](S(=O)(=O)CC(=O)O)C1   10.6
COC(=O)[C@H]1CC[C@](O)(S(C)(=O)=O)CC1   1.8

## C9H15NO2

isomer                        enthalpy above the lowest of these (kcal/mol)
CC(C)[C@@H](O)CC(=O)CCC#N     1.6
C=CC[C@@H](O)/C=C\C(=O)N(C)C  25.3
CO[C@@](O)(CC#N)CC1CCC1       27.0
COC(C#N)(CC1CCC1)OC           44.6
C=C(C)CC(CC#N)(OC)OC          31.2
NC[C@@H](O)/C=C/C(=O)C1CCC1   33.4
CC#CCC(=O)C[C@@H](O)N(C)C     46.6
NCC(=O)/C=C/[C@@H](O)C1CCC1   35.6
CC(C)CC(=O)C[C@@H](O)CC#N     0.0
CC(=O)[C@@](O)(C#N)CC(C)(C)C  4.8
N#CCC[C@@H](O)[C@H](O)C1CCC1  22.7
CC#C[C@@H](O)CC(=O)CN(C)C     52.1